**Conformers, computed (gas phase, atoms numbered as in the SMILES, hydrogens last, ±0.1 kcal/mol)**

CNC[C@H]1C[C@H]2[C@H]3CS[C@H](Cl)N[C@H]3[C@@](Cl)(C#N)CC[C@H]2N1

{"conformer": "1", "shape": "C1-N2-C3-C4 -177°; N2-C3-C4-C5 -60°; C6 on C7 axial; Cl11 on C10 axial; C14 on C13 equatorial", "relative_energy_kcal_per_mol": 0.00}
{"conformer": "2", "shape": "C1-N2-C3-C4 174°; N2-C3-C4-C5 180°; C6 on C7 axial; Cl11 on C10 axial; C14 on C13 equatorial", "relative_energy_kcal_per_mol": 0.42}
{"conformer": "3", "shape": "C1-N2-C3-C4 -59°; N2-C3-C4-C5 -170°; C6 on C7 axial; Cl11 on C10 axial; C14 on C13 equatorial", "relative_energy_kcal_per_mol": 1.68}
{"conformer": "4", "shape": "C1-N2-C3-C4 79°; N2-C3-C4-C5 67°; C6 on C7 axial; Cl11 on C10 axial; C14 on C13 equatorial", "relative_energy_kcal_per_mol": 2.04}
{"conformer": "5", "shape": "C1-N2-C3-C4 108°; N2-C3-C4-C5 -47°; C6 on C7 axial; Cl11 on C10 axial; C14 on C13 equatorial", "relative_energy_kcal_per_mol": 2.90}

CNC[C@H]1C[C@H]2[C@@H]3CS[C@@H](Cl)N[C@H]3[C@@](Cl)(C#N)CC[C@H]2N1

{"conformer": "1", "shape": "C1-N2-C3-C4 -168°; N2-C3-C4-C5 -61°", "relative_energy_kcal_per_mol": 0.00}
{"conformer": "2", "shape": "C1-N2-C3-C4 172°; N2-C3-C4-C5 175°", "relative_energy_kcal_per_mol": 0.28}
{"conformer": "3", "shape": "C1-N2-C3-C4 -179°; N2-C3-C4-C5 63°", "relative_energy_kcal_per_mol": 1.30}
{"conformer": "4", "shape": "C1-N2-C3-C4 -70°; N2-C3-C4-C5 179°", "relative_energy_kcal_per_mol": 1.45}
{"conformer": "5", "shape": "C1-N2-C3-C4 75°; N2-C3-C4-C5 57°", "relative_energy_kcal_per_mol": 1.65}

COC(=O)c1[nH]cnc1C[C@]1(B(O)O)CN1

{"conformer": "1", "shape": "C1-O2-C3-O4 0°; O2-C3-C5-N6 -2°; N8-C9-C10-C11 -72°; C9-C10-C11-B12 68°; C10-C11-B12-O13 -18°; hydrogen bond O13-H···N8 1.85 Å", "relative_energy_kcal_per_mol": 0.00}
{"conformer": "2", "shape": "C1-O2-C3-O4 -1°; O2-C3-C5-N6 176°; N8-C9-C10-C11 -67°; C9-C10-C11-B12 76°; C10-C11-B12-O13 -31°; hydrogen bond O13-H···N8 1.88 Å; hydrogen bond O14-H···N16 2.13 Å", "relative_energy_kcal_per_mol": 0.94}
{"conformer": "3", "shape": "C1-O2-C3-O4 1°; O2-C3-C5-N6 4°; N8-C9-C10-C11 89°; C9-C10-C11-B12 -69°; C10-C11-B12-O13 -40°; hydrogen bond O14-H···N16 2.14 Å; hydrogen bond N16-H···O4 2.17 Å", "relative_energy_kcal_per_mol": 3.40}
{"conformer": "4", "shape": "C1-O2-C3-O4 3°; O2-C3-C5-N6 -176°; N8-C9-C10-C11 -92°; C9-C10-C11-B12 -180°; C10-C11-B12-O13 -12°", "relative_energy_kcal_per_mol": 8.80}

C#Cc1cc(/C=N/c2nncs2)ccc1SC(=O)Nc1ccc[nH]1

{"conformer": "1", "shape": "C4-C5-C6-N7 180°; C6-N7-C8-N9 25°; C14-C15-S16-C17 -121°; C15-S16-C17-O18 20°; S16-C17-N19-C20 -176°; hydrogen bond N24-H···O18 2.06 Å", "relative_energy_kcal_per_mol": 0.00}
{"conformer": "2", "shape": "C4-C5-C6-N7 179°; C6-N7-C8-N9 22°; C14-C15-S16-C17 -123°; C15-S16-C17-O18 24°; S16-C17-N19-C20 -177°; hydrogen bond N24-H···O18 2.06 Å", "relative_energy_kcal_per_mol": 0.02}
{"conformer": "3", "shape": "C4-C5-C6-N7 1°; C6-N7-C8-N9 -24°; C14-C15-S16-C17 -120°; C15-S16-C17-O18 21°; S16-C17-N19-C20 -176°; hydrogen bond N24-H···O18 2.06 Å", "relative_energy_kcal_per_mol": 0.07}
{"conformer": "4", "shape": "C4-C5-C6-N7 180°; C6-N7-C8-N9 23°; C14-C15-S16-C17 -114°; C15-S16-C17-O18 -171°; S16-C17-N19-C20 -176°; hydrogen bond N24-H···O18 2.05 Å", "relative_energy_kcal_per_mol": 0.53}
{"conformer": "5", "shape": "C4-C5-C6-N7 -1°; C6-N7-C8-N9 25°; C14-C15-S16-C17 51°; C15-S16-C17-O18 1°; S16-C17-N19-C20 -179°; hydrogen bond N24-H···O18 2.07 Å", "relative_energy_kcal_per_mol": 0.91}

C#Cc1cc(/C=N\c2nncs2)ccc1SC(=O)Nc1ccc[nH]1

{"conformer": "1", "shape": "C4-C5-C6-N7 -47°; C6-N7-C8-N9 -52°; C14-C15-S16-C17 -112°; C15-S16-C17-O18 -170°; S16-C17-N19-C20 -179°; hydrogen bond N24-H···N10 2.06 Å", "relative_energy_kcal_per_mol": 0.00}
{"conformer": "2", "shape": "C4-C5-C6-N7 -151°; C6-N7-C8-N9 -101°; C14-C15-S16-C17 -121°; C15-S16-C17-O18 20°; S16-C17-N19-C20 -175°; hydrogen bond N24-H···O18 2.07 Å", "relative_energy_kcal_per_mol": 0.68}
{"conformer": "3", "shape": "C4-C5-C6-N7 -27°; C6-N7-C8-N9 -61°; C14-C15-S16-C17 121°; C15-S16-C17-O18 -23°; S16-C17-N19-C20 176°; hydrogen bond N24-H···O18 2.06 Å", "relative_energy_kcal_per_mol": 0.78}
{"conformer": "4", "shape": "C4-C5-C6-N7 -29°; C6-N7-C8-N9 104°; C14-C15-S16-C17 -122°; C15-S16-C17-O18 21°; S16-C17-N19-C20 -177°; hydrogen bond N24-H···O18 2.06 Å", "relative_energy_kcal_per_mol": 0.82}
{"conformer": "5", "shape": "C4-C5-C6-N7 -31°; C6-N7-C8-N9 -60°; C14-C15-S16-C17 -123°; C15-S16-C17-O18 22°; S16-C17-N19-C20 -177°; hydrogen bond N24-H···O18 2.06 Å", "relative_energy_kcal_per_mol": 1.23}